Calculated geometry of FC(F)[C@H]1C[C@@H]1c1ccccc1, C10H10F2 (isolated molecules, Å, at the energy minimum)

Rotational constants (GHz): 2.337, 0.434, 0.415

22
FC(F)[C@H]1C[C@@H]1c1ccccc1 C10H10F2
H -3.4866 -1.0990 0.2259
C -2.4416 -1.2738 0.4398
H 1.6650 0.9176 -2.4182
C -1.4774 -0.4486 -0.1247
H -0.1344 0.6410 -2.3392
C -0.7210 -2.5323 1.5451
C 1.8330 2.6130 -0.2928
F 1.8791 2.9155 1.0325
H -2.8189 -2.9591 1.7180
C -0.1213 -0.6525 0.1396
H 1.9406 -0.0665 -0.1633
H 2.7999 2.1933 -0.5754
C 0.6988 1.7003 -0.5833
C 0.9329 0.2178 -0.4381
C -2.0676 -2.3193 1.2781
C 0.7810 0.8368 -1.8024
H -0.2680 2.0805 -0.2831
F 1.6825 3.7938 -0.9535
C 0.2424 -1.7044 0.9792
H 1.2898 -1.8731 1.1936
H -0.4179 -3.3409 2.1952
H -1.7904 0.3599 -0.7731